Heats of reaction (calculated, gas phase, 298.15 K, from a machine-learned potential, ±3 kJ/mol):

reaction: type | heat of reaction (kJ/mol)
- C=CC1CC(=O)N(OC(C)=O)C1 + [H][H] (hydrogen) -> CCC1CC(=O)N(OC(C)=O)C1: hydrogenation of the C=C bond | -129
- C=CC1CC(=O)N(OC(C)=O)C1 + BrBr (bromine) -> CC(=O)ON1CC(C(Br)CBr)CC1=O: addition of bromine to the C=C bond | -120
- CCc1ccc(O)cc1 + O[N+](=O)[O-] (nitric acid) -> CCc1ccc(O)cc1[N+](=O)[O-] + O (water): nitration of the aromatic ring with nitric acid | -119
- CCc1ccc(O)cc1 + O[N+](=O)[O-] (nitric acid) -> CCc1ccc(O)c([N+](=O)[O-])c1 + O (water): nitration of the aromatic ring with nitric acid | -144
- CC(=O)C1CCOC1 + NO (hydroxylamine) -> CC(=NO)C1CCOC1 + O (water): oxime formation | -47
- CC(=O)C1CCOC1 + C#N (hydrogen cyanide) -> CC(O)(C#N)C1CCOC1: addition of hydrogen cyanide to the carbonyl group | -45